## Bonds broken and formed, computed (gas phase, 298.15 K, bond dissociation enthalpies in kcal/mol, ±0.5 kcal/mol)

CSc1ccncc1C(F)(F)F + [H][H] (hydrogen) -> CS (methanethiol) + FC(F)(F)c1cccnc1 (3-trifluoromethylpyridine)
Broken: S-C in CSc1ccncc1C(F)(F)F 83.6, H-H in [H][H] (hydrogen) 104.1
Formed: S-H in CS (methanethiol) 86.1, C-H in FC(F)(F)c1cccnc1 (3-trifluoromethylpyridine) 113.5
ΔH = 187.7 - 199.6 = -11.9 kcal/mol

ClC1NCCCCN1 + CCl (chloromethane) -> C (methane) + ClC1CCCNC(Cl)N1
Broken: H-C in ClC1NCCCCN1 93.0, C-Cl in CCl (chloromethane) 83.6
Formed: H-C in C (methane) 104.7, C-Cl in ClC1CCCNC(Cl)N1 80.0
ΔH = 176.6 - 184.7 = -8.1 kcal/mol